Calculated conformers (isolated molecules, atoms numbered as in the SMILES, hydrogens last, ±0.004 eV)

CC(=O)O[C@@H]1C[C@@H](N)CCC1=O

conformer  shape                                                     energy above the lowest (eV)
1          C1-C2-O4-C5 -172°; C2-O4-C5-C6 -167°; C6-C7-N8-H20 -177°  0.000
2          C1-C2-O4-C5 -179°; C2-O4-C5-C6 -84°; C6-C7-N8-H20 -174°   0.055
3          C1-C2-O4-C5 -179°; C2-O4-C5-C6 -83°; C6-C7-N8-H20 -60°    0.113
4          C1-C2-O4-C5 -180°; C2-O4-C5-C6 -84°; C6-C7-N8-H20 -179°   0.123
5          C1-C2-O4-C5 -180°; C2-O4-C5-C6 -87°; C6-C7-N8-H20 59°     0.142

C#C[C@@H]1CCC[C@@H](N(CO)[C@@H](NC)c2cc[nH]n2)[C@@H]1Cl

conformer  shape                                                                                                                                                                                           energy above the lowest (eV)
1          C6-C7-N8-C9 43°; C7-N8-C9-O10 -86°; N8-C9-O10-H32 -83°; C7-N8-C11-N12 57°; N8-C11-N12-C13 -172°; C2 on C3 axial; N8 on C7 equatorial; Cl20 on C19 equatorial; hydrogen bond O10-H···N18 2.14 Å  0.000
2          C6-C7-N8-C9 -98°; C7-N8-C9-O10 59°; N8-C9-O10-H32 62°; C7-N8-C11-N12 108°; N8-C11-N12-C13 53°; C2 on C3 axial; N8 on C7 equatorial; Cl20 on C19 equatorial; hydrogen bond O10-H···N18 1.99 Å    0.007
3          C6-C7-N8-C9 50°; C7-N8-C9-O10 64°; N8-C9-O10-H32 68°; C7-N8-C11-N12 129°; N8-C11-N12-C13 -71°; C2 on C3 axial; N8 on C7 equatorial; Cl20 on C19 equatorial; hydrogen bond O10-H···N18 1.98 Å    0.022
4          C6-C7-N8-C9 43°; C7-N8-C9-O10 72°; N8-C9-O10-H32 48°; C7-N8-C11-N12 73°; N8-C11-N12-C13 -158°; C2 on C3 axial; N8 on C7 equatorial; Cl20 on C19 equatorial                                      0.069

C#C[C@@H]1CCC[C@@H](N(CO)[C@H](NC)c2cc[nH]n2)[C@@H]1Cl

conformer  shape                                                                                                                                                                                           energy above the lowest (eV)
1          C6-C7-N8-C9 -101°; C7-N8-C9-O10 73°; N8-C9-O10-H32 66°; C7-N8-C11-N12 -95°; N8-C11-N12-C13 171°; C2 on C3 axial; N8 on C7 equatorial; Cl20 on C19 equatorial; hydrogen bond O10-H···N12 2.23 Å  0.000
2          C6-C7-N8-C9 80°; C7-N8-C9-O10 77°; N8-C9-O10-H32 49°; C7-N8-C11-N12 58°; N8-C11-N12-C13 165°; C2 on C3 axial; N8 on C7 equatorial; Cl20 on C19 equatorial; hydrogen bond O10-H···N18 2.17 Å     0.004
3          C6-C7-N8-C9 60°; C7-N8-C9-O10 62°; N8-C9-O10-H32 53°; C7-N8-C11-N12 -89°; N8-C11-N12-C13 120°; hydrogen bond O10-H···N12 2.07 Å; hydrogen bond N12-H···N18 2.12 Å                               0.080
4          C6-C7-N8-C9 177°; C7-N8-C9-O10 58°; N8-C9-O10-H32 175°; C7-N8-C11-N12 -54°; N8-C11-N12-C13 168°; C2 on C3 equatorial; N8 on C7 axial; Cl20 on C19 axial                                         0.098
5          C6-C7-N8-C9 -73°; C7-N8-C9-O10 -143°; N8-C9-O10-H32 50°; C7-N8-C11-N12 74°; N8-C11-N12-C13 156°; C2 on C3 axial; N8 on C7 equatorial; Cl20 on C19 equatorial                                    0.135

C#C[C@@H]1CCC[C@@H](N(CO)[C@H](NC)c2cc[nH]n2)[C@H]1Cl

conformer  shape                                                                                                                                                                                                                       energy above the lowest (eV)
1          C6-C7-N8-C9 167°; C7-N8-C9-O10 52°; N8-C9-O10-H32 56°; C7-N8-C11-N12 -77°; N8-C11-N12-C13 104°; C2 on C3 axial; N8 on C7 equatorial; Cl20 on C19 axial; hydrogen bond O10-H···N12 2.04 Å; hydrogen bond N12-H···N18 2.12 Å  0.000
2          C6-C7-N8-C9 61°; C7-N8-C9-O10 94°; N8-C9-O10-H32 -74°; C7-N8-C11-N12 62°; N8-C11-N12-C13 77°; C2 on C3 axial; N8 on C7 equatorial; Cl20 on C19 axial                                                                        0.045
3          C6-C7-N8-C9 25°; C7-N8-C9-O10 -77°; N8-C9-O10-H32 -89°; C7-N8-C11-N12 -64°; N8-C11-N12-C13 171°; C2 on C3 axial; N8 on C7 equatorial; Cl20 on C19 axial                                                                     0.181
4          C6-C7-N8-C9 171°; C7-N8-C9-O10 66°; N8-C9-O10-H32 -175°; C7-N8-C11-N12 -51°; N8-C11-N12-C13 171°; C2 on C3 axial; N8 on C7 equatorial; Cl20 on C19 axial                                                                    0.242

NCC/C=C/C(=O)CCO

conformer  shape                                                                                                                        energy above the lowest (eV)
1          H11-N1-C2-C3 -63°; N1-C2-C3-C4 67°; C2-C3-C4-C5 -111°; C4-C5-C6-O7 -180°; C5-C6-C8-C9 176°; hydrogen bond O10-H···O7 2.14 Å  0.000
2          H11-N1-C2-C3 55°; N1-C2-C3-C4 -66°; C2-C3-C4-C5 112°; C4-C5-C6-O7 -178°; C5-C6-C8-C9 177°; hydrogen bond O10-H···O7 2.15 Å   0.006
3          H11-N1-C2-C3 -68°; N1-C2-C3-C4 178°; C2-C3-C4-C5 120°; C4-C5-C6-O7 0°; C5-C6-C8-C9 176°; hydrogen bond O10-H···O7 2.14 Å     0.034
4          H11-N1-C2-C3 -63°; N1-C2-C3-C4 62°; C2-C3-C4-C5 117°; C4-C5-C6-O7 0°; C5-C6-C8-C9 176°; hydrogen bond O10-H···O7 2.13 Å      0.048
5          H11-N1-C2-C3 64°; N1-C2-C3-C4 -70°; C2-C3-C4-C5 -12°; C4-C5-C6-O7 1°; C5-C6-C8-C9 176°; hydrogen bond O10-H···O7 2.15 Å      0.052

COC(=O)c1ccccc1S(=O)(=O)Nc1cncc(Br)c1

conformer  shape                                                                                                                              energy above the lowest (eV)
1          C1-O2-C3-O4 -2°; O2-C3-C5-C6 48°; C9-C10-S11-O12 -6°; C10-S11-N14-C15 -60°; S11-N14-C15-C16 116°; hydrogen bond N14-H···O4 1.99 Å  0.000
2          C1-O2-C3-O4 2°; O2-C3-C5-C6 -50°; C9-C10-S11-O12 138°; C10-S11-N14-C15 57°; S11-N14-C15-C16 68°; hydrogen bond N14-H···O4 2.00 Å   0.022
3          C1-O2-C3-O4 -9°; O2-C3-C5-C6 126°; C9-C10-S11-O12 146°; C10-S11-N14-C15 58°; S11-N14-C15-C16 70°                                   0.125